Isomers of C13H19NO (computed, isolated molecules, 298.15 K, machine-learned potential, ±1 kJ/mol)

isomer: ΔH relative to the lowest isomer listed (kJ/mol)
Cc1ccc(/C=C/N(C)CCCO)cc1: 0
Cc1ccc(/C=C\N(C)CCCO)cc1: 15